Conformers of CC#CC/C(=N\CC1CCC1)OC, computed (gas phase, atoms numbered as in the SMILES, hydrogens last, ±0.4 kJ/mol)

conformer: shape | ΔE (kJ/mol)
- 1: C3-C4-C5-N6 68°; C5-N6-C7-C8 -110°; N6-C7-C8-C9 -65°; C4-C5-O12-C13 179° | 0.00
- 2: C3-C4-C5-N6 -77°; C5-N6-C7-C8 -112°; N6-C7-C8-C9 -50°; C4-C5-O12-C13 -179° | 1.36
- 3: C3-C4-C5-N6 -74°; C5-N6-C7-C8 -112°; N6-C7-C8-C9 57°; C4-C5-O12-C13 -179° | 1.36
- 4: C3-C4-C5-N6 -80°; C5-N6-C7-C8 176°; N6-C7-C8-C9 -53°; C4-C5-O12-C13 -177° | 1.38
- 5: C3-C4-C5-N6 -80°; C5-N6-C7-C8 177°; N6-C7-C8-C9 -54°; C4-C5-O12-C13 -177° | 1.42